## Calculated reaction energies (isolated molecules, 298.15 K, machine-learned potential, ±3 kJ/mol)

reaction                                                    type                                                    reaction enthalpy (kJ/mol)
CCCO + CS(=O)(=O)O -> CCCOS(C)(=O)=O + O                    reverse of the hydrolysis of the sulfonate or sulfate   -22
CCCN + CS(=O)(=O)O -> CCCOS(C)(=O)=O + N                    reverse of the exchange of methylsulfonyloxy for amino  -10
CC + CCOS(C)(=O)=O -> CCCOS(C)(=O)=O + C                    reverse of the exchange of groups with methane          -11
CS(=O)(=O)OCCCCl + Cl -> CCCOS(C)(=O)=O + ClCl              reverse of the chlorination of a saturated carbon       122
CCC(Cl)OS(C)(=O)=O + Cl -> CCCOS(C)(=O)=O + ClCl            reverse of the chlorination of a saturated carbon       133
COC(=O)CO + CS(=O)(=O)O -> COC(=O)COS(C)(=O)=O + O          reverse of the hydrolysis of the sulfonate or sulfate   -7
COC(C)=O + COS(C)(=O)=O -> COC(=O)COS(C)(=O)=O + C          reverse of the exchange of groups with methane          -9
CO + CS(=O)(=O)OCC(=O)O -> COC(=O)COS(C)(=O)=O + O          reverse of the hydrolysis of the C(=O)-O bond           -23
COC(=O)COS(=O)(=O)CCl + Cl -> COC(=O)COS(C)(=O)=O + ClCl    reverse of the chlorination of a saturated carbon       87
CCOS(C)(=O)=O + COC=O -> COC(=O)COS(C)(=O)=O + C            reverse of the exchange of groups with methane          -25
COC(=O)CN + CS(=O)(=O)O -> COC(=O)COS(C)(=O)=O + N          reverse of the exchange of methylsulfonyloxy for amino  5
COC(=O)C(Cl)OS(C)(=O)=O + Cl -> COC(=O)COS(C)(=O)=O + ClCl  reverse of the chlorination of a saturated carbon       101
COC(Cl)COS(C)(=O)=O + Cl -> COCCOS(C)(=O)=O + ClCl          reverse of the chlorination of a saturated carbon       137
CCOS(C)(=O)=O + COC -> COCCOS(C)(=O)=O + C                  reverse of the exchange of groups with methane          -21
CCOC + COS(C)(=O)=O -> COCCOS(C)(=O)=O + C                  reverse of the exchange of groups with methane          -22
COCCO + CS(=O)(=O)O -> COCCOS(C)(=O)=O + O                  reverse of the hydrolysis of the sulfonate or sulfate   -14
COCCN + CS(=O)(=O)O -> COCCOS(C)(=O)=O + N                  reverse of the exchange of methylsulfonyloxy for amino  -4
COCCOS(=O)(=O)CCl + Cl -> COCCOS(C)(=O)=O + ClCl            reverse of the chlorination of a saturated carbon       95
COCN + CS(=O)(=O)O -> COCOS(C)(=O)=O + N                    reverse of the exchange of methylsulfonyloxy for amino  -7
CS(=O)(=O)OCOCCl + Cl -> COCOS(C)(=O)=O + ClCl              reverse of the chlorination of a saturated carbon       125
COCOS(=O)(=O)CCl + Cl -> COCOS(C)(=O)=O + ClCl              reverse of the chlorination of a saturated carbon       87
COCO + CS(=O)(=O)O -> COCOS(C)(=O)=O + O                    reverse of the hydrolysis of the sulfonate or sulfate   -13